Calculated tautomers (isolated molecules, 298.15 K, ±0.5 kcal/mol):

| tautomer A | tautomer B | ΔH (A to B) (kcal/mol) | ΔG (A to B) (kcal/mol) | B at equilibrium (%) |
| --- | --- | --- | --- | --- |
| O=C1NC(=O)C(Br)N1 | O=C1NC(O)=NC1Br | 16.3 | 16.2 | <1 |
| O=C1NC(=O)C(Br)N1 | O=c1[nH]c(O)c(Br)[nH]1 | 24.6 | 23.8 | <1 |
| O=C1NC(=O)C(Br)N1 | OC1=NC(Br)C(O)=N1 | 28.1 | 28.4 | <1 |
| O=C1NC(=O)C(Br)N1 | O=C1N=C(O)NC1Br | 18.0 | 18.2 | <1 |
| CC(=O)OCCC(C)C(C)=O | C=C(O)OCCC(C)=C(C)O | 38.4 | 38.4 | <1 |
| CC(=O)OCCC(C)C(C)=O | C=C(O)OCCC(C)C(C)=O | 26.4 | 26.0 | <1 |
| CC(=O)OCCC(C)C(C)=O | C=C(O)C(C)CCOC(C)=O | 13.7 | 13.6 | <1 |
| CC(=O)OCCC(C)C(C)=O | C=C(O)OCCC(C)C(=C)O | 39.4 | 39.9 | <1 |
| C#COB(O)C1Cc2nn[nH]c2C1 | C#COB(O)C1Cc2n[nH]nc2C1 | -3.9 | -3.9 | >99 |
| O=C1CC(Cc2ccccc2)CCN1Br | OC1=CC(Cc2ccccc2)CCN1Br | 20.0 | 20.0 | <1 |